# Computed isomers of C5H13N2O2P (isolated molecules, 298.15 K, ±0.5 kcal/mol)

isomer	ΔH relative to the lowest isomer listed (kcal/mol)
CP(C)CNC(=O)[C@@H](N)O	0.0
CP(C)[C@@H](N)C(=O)NCO	2.3
CP(C)C[C@@H](CN)[N+](=O)[O-]	71.6
CP(C)[C@@H](CN)C[N+](=O)[O-]	74.9